Relaxed molecules, calculated positions (Å). Atoms in the order of the SMILES, hydrogens last

COc1cccc(Cc2ccc(C#N)cc2)c1:

atom x y z
C1 2.48 2.74 -0.25
O2 1.76 2.83 -1.46
C3 0.56 2.20 -1.51
C4 -0.12 2.30 -2.73
C5 -1.35 1.69 -2.88
C6 -1.92 0.98 -1.82
C7 -1.25 0.88 -0.61
C8 -1.84 0.11 0.55
C9 -0.96 -1.04 0.98
C10 -0.43 -1.10 2.26
C11 0.38 -2.16 2.65
C12 0.68 -3.17 1.74
C13 1.53 -4.26 2.12
N14 2.21 -5.14 2.44
C15 0.16 -3.11 0.44
C16 -0.65 -2.05 0.07
C17 0.00 1.50 -0.46
H18 2.73 1.71 -0.01
H19 3.39 3.31 -0.40
H20 1.91 3.18 0.58
H21 0.34 2.85 -3.54
H22 -1.88 1.76 -3.82
H23 -2.89 0.51 -1.94
H24 -1.99 0.78 1.40
H25 -2.82 -0.27 0.26
H26 -0.67 -0.32 2.98
H27 0.79 -2.20 3.65
H28 0.39 -3.90 -0.26
H29 -1.05 -2.00 -0.94
H30 0.52 1.40 0.49

O=C1C=CC[C@@H](c2ccc(F)cc2)C1:

atom x y z
O1 -0.96 3.23 -2.32
C2 -0.33 2.23 -2.03
C3 0.57 1.58 -3.00
C4 1.23 0.45 -2.70
C5 1.07 -0.27 -1.40
C6 -0.23 0.10 -0.69
C7 -0.33 -0.52 0.68
C8 0.57 -0.16 1.70
C9 0.50 -0.74 2.96
C10 -0.49 -1.69 3.19
F11 -0.56 -2.25 4.41
C12 -1.39 -2.06 2.22
C13 -1.30 -1.47 0.97
C14 -0.39 1.62 -0.65
H15 0.69 2.07 -3.96
H16 1.91 0.02 -3.43
H17 1.92 -0.03 -0.75
H18 1.11 -1.35 -1.56
H19 -1.06 -0.30 -1.29
H20 1.34 0.57 1.51
H21 1.18 -0.48 3.74
H22 -2.15 -2.80 2.45
H23 -2.01 -1.75 0.20
H24 -1.32 1.93 -0.18
H25 0.43 2.06 -0.07